**Geometry (calculated, isolated molecules, Å, at the energy minimum)**

24
C12H8F3N
F 3.2807 0.6162 3.2697
H -1.5063 -0.5932 -3.4099
C 1.8306 -0.7938 -0.3887
C -0.3533 -0.5595 0.5925
H -0.3947 -0.2393 2.7149
H -1.4301 -0.5794 0.5033
H 0.3488 -1.7101 -2.4859
C 1.6082 -0.3989 1.9694
H 2.4551 -0.9602 -1.2560
F 1.4081 0.1812 4.2443
C 2.4142 -0.6082 0.8530
C 0.4393 -0.7531 -0.5412
C 0.2263 -0.3817 1.8433
C -2.9669 1.3706 -2.3925
C -3.6273 2.4989 -1.8224
N -4.1749 3.4149 -1.3703
F 2.7631 -1.4151 3.7439
C -1.8776 0.8210 -1.8244
H -1.4897 1.2494 -0.9100
H -3.3847 0.9733 -3.3075
C 2.2603 -0.2495 3.3117
C -1.1806 -0.2989 -2.4193
H 3.4895 -0.6268 0.9592
C -0.1382 -0.9577 -1.8770

Structure: N#C/C=C/C=C\c1ccc(C(F)(F)F)cc1

18
C6H8N2O2
C -1.2436 -0.1049 -0.6565
H 2.3655 0.8902 2.2004
O -1.3777 -0.8154 -1.6312
H -4.1628 1.1786 -0.3012
C 2.1476 -0.4360 0.4687
C -0.0021 0.0252 0.0783
O -2.2303 0.6437 -0.1392
H 3.7438 -0.9696 -0.6409
C 0.3792 0.7609 1.1787
H -3.8231 -0.4901 -0.8385
H 1.0552 -1.3787 -1.0799
H -0.2571 1.4344 1.7246
N 1.0918 -0.7027 -0.3372
C 1.7425 0.4758 1.4271
C -3.4728 0.5387 -0.8388
H -3.3593 0.8743 -1.8664
H 4.0425 -0.8204 0.9686
N 3.3606 -1.1041 0.2835

Structure: COC(=O)c1ccc(N)[nH]1

47
C19H25NOS
H -1.7470 0.7247 -0.2292
S -2.2442 -2.9016 -0.1249
C 3.3198 0.1188 -4.5362
H -0.8577 1.9005 1.7821
H 1.1893 -1.4218 -2.4112
C 1.7585 -0.6257 -2.8751
H 0.1102 -2.5405 -0.0046
C 2.5976 -0.9138 -3.9396
H -1.1889 -4.0993 1.6556
H 3.7617 2.2290 -4.5008
H 2.4149 2.8728 -0.5245
C 0.6933 -0.1583 0.8837
C 2.3701 1.6891 -2.9774
C -0.7104 -0.7791 0.9498
C -2.0482 -2.3238 2.5495
C -2.0888 -3.4857 1.5729
H -2.9780 -1.7611 2.4593
H 2.6862 -1.9267 -4.3047
H 0.0550 -2.0306 2.5118
O 2.3147 2.9903 -2.5792
C -1.9258 0.7270 3.2259
C -0.8362 -1.4064 2.3656
C 1.7237 3.2089 -1.3004
C 0.6670 0.9664 -1.2464
C 1.6221 0.6728 -2.3806
H 3.9746 -0.0876 -5.3711
H -1.8544 1.4997 3.9924
C 0.4092 2.4701 -1.1820
H -2.9504 -4.1253 1.7581
H -2.0123 -2.7160 3.5701
H -2.7823 -0.2512 0.7772
C -1.7974 1.3427 1.8381
C -0.7555 -1.8834 -0.1244
H 0.1311 0.1915 3.4584
N 1.2874 0.5481 0.0083
H -0.2692 0.4490 -1.4554
C -0.8358 -0.3174 3.4463
H -2.9136 0.2723 3.3310
H -0.7020 -1.4529 -1.1225
C 3.2072 1.4133 -4.0594
H -0.9504 -0.7891 4.4246
H 1.3138 -0.3911 1.7505
H -0.2426 2.7630 -2.0072
H 1.5910 4.2847 -1.2262
H -0.0845 2.7291 -0.2454
C -1.8210 0.2666 0.7562
H -2.6021 2.0578 1.6611

Structure: C(=N/[C@H]1CCOc2ccccc21)/[C@]12CCCC[C@H]1CCSC2

47
C19H25NOS
C 3.0459 1.9798 0.3803
H 1.3959 -3.6608 -3.2714
C -1.2753 -0.8404 -0.6743
C 0.4096 -3.4517 -2.8834
C -0.1146 3.4353 2.0968
H 4.7583 0.7274 -0.0613
C 0.2012 -2.3436 -2.0762
H -3.0429 -0.0685 -1.6085
O -3.4031 -2.6959 -1.4431
C -1.0881 2.2913 1.8421
C 1.0786 3.3536 1.1532
H 0.7491 3.5498 0.1288
C 3.8640 0.7117 0.5599
C -0.3710 0.9481 1.9228
C -3.5497 -1.7575 -0.3848
N -0.5429 0.2939 -1.2112
H 0.8615 -1.3549 0.9659
C 1.5157 -0.5026 1.1418
C -2.7584 -0.4961 -0.6465
H 1.8059 4.1313 1.3959
H -0.5162 -5.1503 -3.8250
C 1.7711 1.9922 1.2233
C -0.6632 -4.2846 -3.1945
C -1.0615 -2.0497 -1.5582
H -2.7742 -4.6377 -2.9237
H 1.8440 -0.5496 2.1839
H -0.6173 4.3973 1.9909
H -1.0811 0.1327 1.7933
H 2.8100 2.1091 -0.6779
H -3.2238 -2.2253 0.5511
C -1.9256 -4.0087 -2.6960
C 0.3008 0.9610 -0.5321
H 2.0777 1.8393 2.2678
H -1.5400 2.4051 0.8526
H 0.0564 0.8325 2.9249
H -2.9629 0.2433 0.1298
H -4.6162 -1.5596 -0.3187
H 4.1792 0.6015 1.5999
C -2.1236 -2.8984 -1.8765
H -0.9724 -1.1075 0.3405
H 3.6551 2.8386 0.6763
H -1.9020 2.3167 2.5682
H 0.2425 3.3738 3.1293
H 1.0233 -1.6754 -1.8525
H 0.7470 1.7840 -1.0867
C 0.7887 0.8313 0.9126
S 2.9445 -0.7618 0.0704

Structure: C(=N/[C@H]1CCOc2ccccc21)/[C@]12CCCC[C@@H]1CCSC2